# Isomers, computed (isolated molecules, 298.15 K, ±1.2 kJ/mol)

## C13H26N2O4S2

isomer: enthalpy above the lowest of these (kJ/mol)
NS(=O)(=O)[C@H]1CC[C@@H](CCC2CCCC2)[C@@H](S(N)(=O)=O)C1: 0.0
NS(=O)(=O)[C@H]1CC[C@@H](CCC2CCCC2)[C@H](S(N)(=O)=O)C1: 1.0
NS(=O)(=O)[C@H]1CC[C@H](CCC2CCCC2)[C@@H](S(N)(=O)=O)C1: 1.6
NS(=O)(=O)[C@H]1CC[C@H](CCC2CCCC2)[C@H](S(N)(=O)=O)C1: 4.6

## C16H23NO2

C=C[C@H]1CCC[C@H]2[C@@H]([C@@H](O)c3ccc[nH]3)CCO[C@H]21: 0.0
C=C[C@H]1CCC[C@H]2[C@H]([C@H](O)c3ccc[nH]3)CCO[C@@H]21: 2.0
C=C[C@H]1CCC[C@H]2[C@@H]([C@H](O)c3ccc[nH]3)CCO[C@H]21: 4.3
C=C[C@H]1CCC[C@H]2[C@H]([C@H](O)c3ccc[nH]3)CCO[C@H]21: 11.4

## C18H32O

CC[C@]1(OC)CCCC[C@H]2CCC[C@@H]3CCCC[C@]231: 0.0
CC[C@]1(OC)CCCC[C@H]2CCC[C@H]3CCCC[C@@]231: 5.6
CC[C@]1(OC)CCCC[C@H]2CCC[C@H]3CCCC[C@]231: 29.5
CC[C@]1(OC)CCCC[C@H]2CCC[C@@H]3CCCC[C@@]231: 33.0